## Calculated conformers (isolated molecules, atoms numbered as in the SMILES, hydrogens last, ±0.4 kJ/mol)

### O=C(COO)CC1CC1

conformer,shape,energy above the lowest (kJ/mol)
1,O1-C2-C3-O4 11°; C2-C3-O4-O5 -68°; C3-O4-O5-H12 80°; O1-C2-C6-C7 16°; C2-C6-C7-C8 156°; hydrogen bond O5-H···O1 2.06 Å,0.0
2,O1-C2-C3-O4 -8°; C2-C3-O4-O5 67°; C3-O4-O5-H12 -80°; O1-C2-C6-C7 85°; C2-C6-C7-C8 87°; hydrogen bond O5-H···O1 2.07 Å,0.2
3,O1-C2-C3-O4 -5°; C2-C3-O4-O5 66°; C3-O4-O5-H12 -82°; O1-C2-C6-C7 -87°; C2-C6-C7-C8 -157°; hydrogen bond O5-H···O1 2.08 Å,0.6
4,O1-C2-C3-O4 -5°; C2-C3-O4-O5 66°; C3-O4-O5-H12 -82°; O1-C2-C6-C7 7°; C2-C6-C7-C8 88°; hydrogen bond O5-H···O1 2.09 Å,0.7
5,O1-C2-C3-O4 -157°; C2-C3-O4-O5 64°; C3-O4-O5-H12 110°; O1-C2-C6-C7 -115°; C2-C6-C7-C8 73°,5.9

### COCCOC(=O)Cc1ccncc1

conformer,shape,energy above the lowest (kJ/mol)
1,C1-O2-C3-C4 170°; O2-C3-C4-O5 -65°; C3-C4-O5-C6 -80°; C4-O5-C6-O7 -10°; O5-C6-C8-C9 -85°,0.0
2,C1-O2-C3-C4 75°; O2-C3-C4-O5 63°; C3-C4-O5-C6 -97°; C4-O5-C6-O7 -8°; O5-C6-C8-C9 -57°,3.4
3,C1-O2-C3-C4 76°; O2-C3-C4-O5 -77°; C3-C4-O5-C6 -80°; C4-O5-C6-O7 -4°; O5-C6-C8-C9 -76°,3.5
4,C1-O2-C3-C4 -178°; O2-C3-C4-O5 68°; C3-C4-O5-C6 82°; C4-O5-C6-O7 -2°; O5-C6-C8-C9 -91°,4.8
5,C1-O2-C3-C4 -178°; O2-C3-C4-O5 69°; C3-C4-O5-C6 178°; C4-O5-C6-O7 -4°; O5-C6-C8-C9 -85°,5.0

### C#CC(=O)/C=C\C=C

conformer,shape,energy above the lowest (kJ/mol)
1,C2-C3-C5-C6 180°; C5-C6-C7-C8 -180°,0.0
2,C2-C3-C5-C6 2°; C5-C6-C7-C8 180°,6.1
3,C2-C3-C5-C6 -174°; C5-C6-C7-C8 -9°,22.9
4,C2-C3-C5-C6 -36°; C5-C6-C7-C8 -44°,24.0

### CC(=O)C[C@H](N)C(=O)O

conformer,shape,energy above the lowest (kJ/mol)
1,C1-C2-C4-C5 156°; C2-C4-C5-N6 66°; C4-C5-N6-H16 -41°; C4-C5-C7-O8 -31°; C5-C7-O9-H18 -7°; hydrogen bond N6-H···O3 2.20 Å; hydrogen bond O9-H···N6 1.93 Å,0.0
2,C1-C2-C4-C5 -178°; C2-C4-C5-N6 -67°; C4-C5-N6-H16 76°; C4-C5-C7-O8 -33°; C5-C7-O9-H18 -4°; hydrogen bond O9-H···N6 1.92 Å,2.2
3,C1-C2-C4-C5 180°; C2-C4-C5-N6 69°; C4-C5-N6-H16 175°; C4-C5-C7-O8 147°; C5-C7-O9-H18 -178°,4.7
4,C1-C2-C4-C5 -179°; C2-C4-C5-N6 67°; C4-C5-N6-H16 173°; C4-C5-C7-O8 -34°; C5-C7-O9-H18 178°,4.9
5,C1-C2-C4-C5 -171°; C2-C4-C5-N6 -68°; C4-C5-N6-H16 164°; C4-C5-C7-O8 -76°; C5-C7-O9-H18 3°; hydrogen bond N6-H···O3 2.24 Å; hydrogen bond O9-H···N6 1.93 Å,5.2

### CP(C)COC(=O)/C=C/c1ccco1

conformer,shape,energy above the lowest (kJ/mol)
1,C1-P2-C4-O5 51°; P2-C4-O5-C6 102°; C4-O5-C6-O7 2°; O5-C6-C8-C9 -179°; C8-C9-C10-C11 -179°,0.0
2,C1-P2-C4-O5 51°; P2-C4-O5-C6 179°; C4-O5-C6-O7 0°; O5-C6-C8-C9 180°; C8-C9-C10-C11 -180°,2.6
3,C1-P2-C4-O5 53°; P2-C4-O5-C6 -159°; C4-O5-C6-O7 -1°; O5-C6-C8-C9 -177°; C8-C9-C10-C11 -179°,3.3
4,C1-P2-C4-O5 51°; P2-C4-O5-C6 -180°; C4-O5-C6-O7 0°; O5-C6-C8-C9 0°; C8-C9-C10-C11 -180°,5.8

### CP(C)COC(=O)/C=C\c1ccco1

conformer,shape,energy above the lowest (kJ/mol)
1,C1-P2-C4-O5 -52°; P2-C4-O5-C6 -101°; C4-O5-C6-O7 -2°; O5-C6-C8-C9 -178°; C8-C9-C10-C11 -2°,0.0
2,C1-P2-C4-O5 -51°; P2-C4-O5-C6 178°; C4-O5-C6-O7 0°; O5-C6-C8-C9 179°; C8-C9-C10-C11 0°,2.5
3,C1-P2-C4-O5 -49°; P2-C4-O5-C6 -169°; C4-O5-C6-O7 0°; O5-C6-C8-C9 -177°; C8-C9-C10-C11 0°,2.9
4,C1-P2-C4-O5 51°; P2-C4-O5-C6 179°; C4-O5-C6-O7 -6°; O5-C6-C8-C9 -58°; C8-C9-C10-C11 167°,14.1